# Computed effects of one substituent (gas phase, 298.15 K, from a machine-learned potential, ±0.6 kcal/mol)

## Deprotonation enthalpy

substituent	molecule	product	deprotonation enthalpy (kcal/mol)
carbamoyl	CC(=O)COCC(N)=O	CC(=O)CO[CH-]C(N)=O	367.4
cyano	CC(=O)COCC#N	CC(=O)CO[CH-]C#N	366.8
methylsulfonyl	CC(=O)COCS(C)(=O)=O	CC(=O)CO[CH-]S(C)(=O)=O	365.5
methoxycarbonyl	COC(=O)COCC(C)=O	COC(=O)[CH-]OCC(C)=O	362.3
carboxy	CC(=O)COCC(=O)O	CC(=O)CO[CH-]C(=O)O	359.2
nitro	CC(=O)COC[N+](=O)[O-]	CC(=O)CO[CH-][N+](=O)[O-]	348.2
formyl	CC(=O)COCC=O	CC(=O)CO[CH-]C=O	351.4

## Oxime formation with NO

substituent	molecule	product	reaction enthalpy (kcal/mol)
4-nitrophenyl	COC(=O)CCC(=O)c1ccc([N+](=O)[O-])cc1	COC(=O)CCC(=NO)c1ccc([N+](=O)[O-])cc1 + O	-9.5
trimethylsilyl	COC(=O)CCC(=O)[Si](C)(C)C	COC(=O)CCC(=NO)[Si](C)(C)C + O	-16.6
isopropenyl	C=C(C)C(=O)CCC(=O)OC	C=C(C)C(CCC(=O)OC)=NO + O	-8.8
oxiranyl	COC(=O)CCC(=O)C1CO1	COC(=O)CCC(=NO)C1CO1 + O	-9.1
methyl	COC(=O)CCC(C)=O	COC(=O)CCC(C)=NO + O	-9.4
H	COC(=O)CCC=O	COC(=O)CCC=NO + O	-11.9

## Proton affinity

substituent	molecule	product	proton affinity (kcal/mol)
methyl	COCOC(=O)c1cccc(C)c1	COCOC(=[OH+])c1cccc(C)c1	209.8
ethyl	CCc1cccc(C(=O)OCOC)c1	CCc1cccc(C(=[OH+])OCOC)c1	210.2
trifluoromethyl	COCOC(=O)c1cccc(C(F)(F)F)c1	COCOC(=[OH+])c1cccc(C(F)(F)F)c1	203.1
nitro	COCOC(=O)c1cccc([N+](=O)[O-])c1	COCOC(=[OH+])c1cccc([N+](=O)[O-])c1	200.4
bromo	COCOC(=O)c1cccc(Br)c1	COCOC(=[OH+])c1cccc(Br)c1	205.2
methoxy	COCOC(=O)c1cccc(OC)c1	COCOC(=[OH+])c1cccc(OC)c1	207.6
ethynyl	C#Cc1cccc(C(=O)OCOC)c1	C#Cc1cccc(C(=[OH+])OCOC)c1	206.9
carbamoyl	COCOC(=O)c1cccc(C(N)=O)c1	COCOC(=[OH+])c1cccc(C(N)=O)c1	206.4